Conformers, calculated (isolated molecules, atoms numbered as in the SMILES, hydrogens last, ±0.004 eV)

**O=C(N[C@H]1N[C@H](B(O)O)CC[C@]2(Cl)CCC[C@H]12)c1ncco1**

conformer: shape | relative energy (eV)
- 1: O1-C2-N3-C4 4°; C2-N3-C4-N5 63°; N5-C6-B7-O8 -12°; C6-B7-O8-H27 1°; C6-B7-O9-H28 178°; hydrogen bond O8-H···N5 2.13 Å | 0.000
- 2: O1-C2-N3-C4 7°; C2-N3-C4-N5 132°; N5-C6-B7-O8 20°; C6-B7-O8-H27 0°; C6-B7-O9-H28 2°; hydrogen bond O8-H···N5 2.23 Å | 0.117
- 3: O1-C2-N3-C4 3°; C2-N3-C4-N5 113°; N5-C6-B7-O8 25°; C6-B7-O8-H27 -178°; C6-B7-O9-H28 4° | 0.182
- 4: O1-C2-N3-C4 6°; C2-N3-C4-N5 109°; N5-C6-B7-O8 -166°; C6-B7-O8-H27 -177°; C6-B7-O9-H28 179°; hydrogen bond N5-H···O9 2.23 Å | 0.229
- 5: O1-C2-N3-C4 -1°; C2-N3-C4-N5 130°; N5-C6-B7-O8 -166°; C6-B7-O8-H27 -176°; C6-B7-O9-H28 180° | 0.299

**O=C(N[C@H]1N[C@H](B(O)O)CC[C@@]2(Cl)CCC[C@H]12)c1ncco1**

- 1: O1-C2-N3-C4 6°; C2-N3-C4-N5 116°; N5-C6-B7-O8 -170°; C6-B7-O8-H27 3°; C6-B7-O9-H28 -2°; hydrogen bond O9-H···N5 2.10 Å | 0.000
- 2: O1-C2-N3-C4 -8°; C2-N3-C4-N5 -48°; N5-C6-B7-O8 -109°; C6-B7-O8-H27 179°; C6-B7-O9-H28 0°; hydrogen bond O9-H···O1 2.00 Å | 0.042
- 3: O1-C2-N3-C4 -2°; C2-N3-C4-N5 77°; N5-C6-B7-O8 -21°; C6-B7-O8-H27 0°; C6-B7-O9-H28 -3°; hydrogen bond O8-H···O1 1.84 Å | 0.091
- 4: O1-C2-N3-C4 3°; C2-N3-C4-N5 67°; N5-C6-B7-O8 -167°; C6-B7-O8-H27 3°; C6-B7-O9-H28 178°; hydrogen bond N5-H···O9 2.25 Å | 0.116
- 5: O1-C2-N3-C4 10°; C2-N3-C4-N5 125°; N5-C6-B7-O8 102°; C6-B7-O8-H27 -174°; C6-B7-O9-H28 175° | 0.172

**O=C(N[C@H]1N[C@H](B(O)O)CC[C@@]2(Cl)CCC[C@@H]12)c1ncco1**

- 1: O1-C2-N3-C4 5°; C2-N3-C4-N5 60°; N5-C6-B7-O8 162°; C6-B7-O8-H27 176°; C6-B7-O9-H28 0°; hydrogen bond O9-H···N5 2.25 Å | 0.000
- 2: O1-C2-N3-C4 2°; C2-N3-C4-N5 88°; N5-C6-B7-O8 -129°; C6-B7-O8-H27 4°; C6-B7-O9-H28 -173° | 0.238
- 3: O1-C2-N3-C4 12°; C2-N3-C4-N5 128°; N5-C6-B7-O8 45°; C6-B7-O8-H27 179°; C6-B7-O9-H28 15° | 0.275
- 4: O1-C2-N3-C4 1°; C2-N3-C4-N5 80°; N5-C6-B7-O8 71°; C6-B7-O8-H27 -163°; C6-B7-O9-H28 167° | 0.282

**O=C(N[C@H]1N[C@H](F)CCO1)C1CC1**

- 1: O1-C2-N3-C4 -16°; C2-N3-C4-N5 148°; O1-C2-C11-C12 135°; N3 on C4 equatorial; F7 on C6 axial | 0.000
- 2: O1-C2-N3-C4 4°; C2-N3-C4-N5 65°; O1-C2-C11-C12 124°; N3 on C4 equatorial; F7 on C6 axial | 0.080
- 3: O1-C2-N3-C4 177°; C2-N3-C4-N5 167°; O1-C2-C11-C12 43° | 0.135
- 4: O1-C2-N3-C4 -11°; C2-N3-C4-N5 66°; O1-C2-C11-C12 -147°; hydrogen bond N5-H···O1 2.23 Å | 0.191
- 5: O1-C2-N3-C4 -10°; C2-N3-C4-N5 155°; O1-C2-C11-C12 35° | 0.283